Computed reaction energies (isolated molecules, 298.15 K, ±0.7 kcal/mol)

reaction: type | heat of reaction (kcal/mol) | Gibbs energy of reaction (kcal/mol)
- [N-]=[N+]=NC(=O)CC(O)Cc1ccccc1 + ClCl ⇌ [N-]=[N+]=NC(=O)CC(O)(Cl)Cc1ccccc1 + Cl: chlorination of a saturated carbon | -34.4 | -33.1
- [N-]=[N+]=NCC(O)CC(N)=O + C#C ⇌ NC(=O)CC(O)Cn1ccnn1: addition of acetylene to the azide | -68.7 | -54.4
- [N-]=[N+]=NCC(O)CCO + C ⇌ CCN=[N+]=[N-] + OCCCO: exchange of groups with methane | 6.9 | 4.5
- [N-]=[N+]=NCC(O)CCc1ccccc1 ⇌ [N-]=[N+]=NC=CCCc1ccccc1 + O: loss of water | 9.1 | -1.9